# Computed isomers (gas phase, 298.15 K)

## C17H28F3NS (±0.014 eV)

isomer,relative enthalpy (eV)
C[C@@H]([C@@H]1SCCC[C@@H]1C(F)(F)F)[C@@H]1C[C@H]2CCCC[C@@H]2CN1,0.000
C[C@@H]([C@H]1SCCC[C@@H]1C(F)(F)F)[C@@H]1C[C@H]2CCCC[C@@H]2CN1,0.026

## C8H5Br (±0.018 eV)

isomer,relative enthalpy (eV)
C#Cc1ccc(Br)cc1,0.000
C#Cc1cccc(Br)c1,0.009
C#Cc1ccccc1Br,0.041

## C17H28N2O5 (±0.015 eV)

isomer,relative enthalpy (eV)
C=C(N)[C@@]12C[C@@H]([C@@H](CC=O)N(C)CC=O)[C@H](O)CC[C@@H]1COCO2,0.000
C=C(N)[C@@]12C[C@@H]([C@H](CC=O)N(C)CC=O)[C@H](O)CC[C@H]1COCO2,0.136
C=C(N)[C@@]12C[C@H]([C@@H](CC=O)N(C)CC=O)[C@@H](O)CC[C@@H]1COCO2,0.195
C=C(N)[C@@]12C[C@@H]([C@@H](CC=O)N(C)CC=O)[C@@H](O)CC[C@H]1COCO2,0.298

## C7H9NO2 (±0.009 eV)

isomer,relative enthalpy (eV)
CO/C=N/Cc1ccco1,0.000
CO/C=N\Cc1ccco1,0.166

## C11H20F3NO2SSi (±0.04 eV)

isomer,relative enthalpy (eV)
CC(=O)N[C@@]1([Si](C)(C)C)C[C@@H](OC(F)(F)F)CCS1,0.000
C[Si](C)(COCC(F)(F)F)[C@@H]1CCS[C@@H](C(N)=O)C1,0.675

## C10H9ClO (±0.01 eV)

isomer,relative enthalpy (eV)
O=C(/C=C/c1ccccc1)CCl,0.000
O=C(/C=C\c1ccccc1)CCl,0.223